# Geometry (calculated, isolated molecules, Å, at the energy minimum)

## CC(=O)Oc1ccnc(O)n1, C6H6N2O3

17
CC(=O)Oc1ccnc(O)n1
H 3.2769 0.9498 -1.4490
H 4.1615 -0.0605 -0.2794
O 0.9302 -0.0344 -0.7659
O -3.2971 -1.5364 -0.9115
C -0.6280 0.8245 0.8887
C -1.9473 0.7721 1.2971
H -4.1377 -1.4048 -0.4596
C 2.0644 -0.0035 0.0046
H 3.2105 -0.7991 -1.5989
C 3.2664 0.0188 -0.8849
C -2.4152 -0.7444 -0.2939
N -2.8622 -0.0103 0.7183
N -1.1797 -0.7919 -0.7806
C -0.3098 -0.0079 -0.1788
H -2.2929 1.3811 2.1212
O 2.0618 -0.0059 1.2006
H 0.0983 1.4529 1.3719

Rotational constants (GHz): 2.897, 0.663, 0.564

## CC(=O)Oc1ccnc(S(C)(=O)=O)n1, C7H8N2O4S

22
CC(=O)Oc1ccnc(S(C)(=O)=O)n1
S -1.8710 -0.4065 2.3007
C 0.7439 2.4990 -3.6029
N -0.6484 0.2755 0.0785
H -2.2695 -1.5372 4.2467
O 0.1230 1.0292 -1.8889
H -0.5099 -1.3922 3.9520
C 1.2104 1.6329 -2.4789
C 1.2847 -1.6116 0.3280
O -3.0942 -0.7799 1.6604
O 2.3368 1.4741 -2.1119
H 1.5907 3.0317 -4.0188
N 0.3431 -1.5311 1.2810
H 2.0375 -2.3762 0.4597
H 2.0782 -0.8493 -1.5229
C 0.2918 0.1721 -0.8387
O -1.7241 0.8889 2.8883
C 1.3119 -0.7766 -0.7716
H 0.2772 1.8788 -4.3657
C -0.5597 -0.5886 1.0821
H -0.0074 3.1956 -3.2387
H -1.4719 -2.6056 3.0513
C -1.4732 -1.6231 3.5102

Rotational constants (GHz): 1.476, 0.327, 0.290

## CC(=O)Oc1nccc(C(N)=O)n1, C7H7N3O3

20
CC(=O)Oc1nccc(C(N)=O)n1
C 1.5098 -0.8339 -0.2517
O -1.0168 1.4724 0.4406
C -3.3062 1.9764 0.2560
C 2.0918 -1.5330 -1.4543
H 0.7087 -0.5863 -2.6102
C 2.0394 -1.0716 1.0055
H -3.2297 2.7099 1.0555
C -2.2700 0.9184 0.4537
O -2.4547 -0.2534 0.6077
H 1.7977 -0.5122 3.0745
N 0.4199 0.4440 1.8858
C 1.4474 -0.3919 2.0587
N 0.4857 0.0010 -0.4499
H -3.1263 2.4912 -0.6851
H 1.8020 -1.6575 -3.4600
O 3.0249 -2.3041 -1.3350
N 1.4894 -1.2174 -2.6155
C 0.0089 0.5788 0.6382
H 2.8672 -1.7507 1.1296
H -4.2889 1.5199 0.2559

Rotational constants (GHz): 1.606, 0.498, 0.412

## CC(=O)Oc1nccc(CN)n1, C7H9N3O2

21
CC(=O)Oc1nccc(CN)n1
N -2.0119 -0.5354 -0.3697
O -0.7907 0.9324 -1.6110
H -0.8740 -2.8425 1.7937
H -0.3447 4.1684 -1.8498
C -0.8123 -0.0668 -0.6647
N 2.4916 -0.7820 1.7494
C -0.8508 -2.0373 1.0748
H 2.0151 -0.3565 2.5347
H 0.3310 2.9054 -2.9109
C -0.4913 3.1725 -2.2509
O -0.4554 2.4282 0.0426
N 0.3637 -0.4576 -0.2133
H -2.9835 -1.9448 0.7691
H 1.5506 -2.6257 1.9981
C 0.3471 -1.4536 0.6800
C -2.0143 -1.5393 0.5105
C -0.5630 2.1912 -1.1255
H -1.4105 3.1273 -2.8303
C 1.6898 -1.8754 1.2208
H 2.5659 -0.0613 1.0419
H 2.2473 -2.3473 0.4105

Rotational constants (GHz): 1.538, 0.663, 0.512

## CC(=O)Oc1nccc(S)n1, C6H6N2O2S

17
CC(=O)Oc1nccc(S)n1
C -0.0823 -2.1226 -2.6955
O 1.4658 -1.2372 -1.0713
H 0.4664 2.6662 2.7250
N -0.5177 -0.1158 1.1106
C -0.3197 0.3854 -0.0990
N 0.1014 1.5850 -0.4418
H -0.8760 -1.0843 3.3696
C 0.2321 2.0038 1.9061
H 0.7306 3.3844 0.3394
C 0.3787 2.3929 0.5901
S -0.4645 0.1283 3.7554
H 0.7352 -2.7579 -3.0154
O -0.6457 -0.4543 -1.1383
H -0.9270 -2.7265 -2.3717
C 0.3763 -1.2591 -1.5652
C -0.2356 0.7063 2.1202
H -0.4178 -1.4949 -3.5180

Rotational constants (GHz): 1.966, 0.579, 0.491

## CC(=O)c1ccnc(C2CC2)n1, C9H10N2O

22
CC(=O)c1ccnc(C2CC2)n1
H 1.7390 0.7847 -2.7706
C 2.3582 1.3892 -2.1102
N -1.2730 0.1470 1.2117
H -0.2856 3.2983 0.5437
O 1.5529 3.4325 -1.1730
C -0.4683 -1.9237 0.2805
H 0.2374 -2.3402 -0.4204
H -1.9672 -3.4928 -0.1730
C -1.2178 1.4761 1.2708
N 0.4616 0.1704 -0.4185
C -0.3369 2.2222 0.5027
H 2.9430 0.6915 -1.5129
C -1.7945 -2.6276 0.4476
C 0.4961 1.5024 -0.3405
C -0.7735 -2.7180 1.5290
H -1.9043 1.9545 1.9575
H -0.2383 -3.6456 1.6576
H -0.9520 -2.1413 2.4232
C 1.4896 2.2227 -1.2168
C -0.4268 -0.4537 0.3647
H 3.0075 2.0432 -2.6825
H -2.6470 -1.9918 0.6292

Rotational constants (GHz): 2.147, 0.567, 0.466